A distorted molecule, calculated positions (Å) and forces (eV/Å, ±0.009). Atoms in the order of the SMILES, hydrogens last

N#Cc1ccc(Br)cc1:

Energy above the relaxed shape: 2.95 eV

13
positions, forces
N -0.83 2.66 2.54 -0.74 2.46 2.52
C -0.53 1.90 1.75 0.96 -4.58 -4.62
C -0.29 0.78 0.68 5.47 3.63 7.02
C 1.06 0.08 0.81 -4.71 2.98 -0.43
C 1.34 -0.78 -0.15 2.41 -4.00 -1.38
C 0.33 -1.21 -1.15 3.38 0.27 2.28
Br 0.86 -2.48 -2.48 -0.57 0.66 0.79
C -0.84 -0.61 -0.97 -4.02 -1.65 -6.79
C -1.14 0.56 -0.24 -0.67 -4.16 -2.78
H 1.67 0.46 1.57 0.96 -0.03 0.82
H 2.34 -1.35 0.01 -1.70 0.99 -0.96
H -1.67 -0.99 -1.97 2.14 1.37 3.41
H -2.09 0.80 -0.45 -2.92 2.07 0.13